**Enthalpies of isomers of C8H14S, calculated (isolated molecules, 298.15 K, ±0.19 kcal/mol)**

isomer,enthalpy above the lowest of these (kcal/mol)
CC[C@@H]1C[C@@H]1/C=C\SC,0.8
CC[C@@H]1C[C@H]1/C=C/SC,0.5
CC[C@@H]1C[C@H]1/C=C\SC,0.0
CC[C@@H]1C[C@@H]1/C=C/SC,1.4